Torsional profiles of NC(=O)c1cccc(Cl)c1, calculated (gas phase, the rest relaxed at each angle, atoms numbered as in the SMILES, hydrogens last, from a machine-learned potential, ±0.1 kcal/mol)

N1-C2-C4-C5 angle (degrees)  energy (kcal/mol)
0                            0.4
15                           0.1
30                           0.2
45                           0.9
60                           2.0
75                           3.1
90                           3.6
105                          3.1
120                          2.1
135                          0.9
150                          0.1
165                          0.0
180                          0.3
195                          0.0
210                          0.1
225                          0.9
240                          2.1
255                          3.1
270                          3.6
285                          3.1
300                          2.0
315                          0.9
330                          0.2
345                          0.1